**Deprotonation enthalpies (computed, gas phase, 298.15 K, ±2 kJ/mol)**

**Nc1ncc(O)cn1**

ion formed: atom; deprotonation enthalpy (kJ/mol)
- Nc1ncc([O-])cn1: O; 1434.5

**CC(=O)CC(N)c1ccc(C)cc1**

- CC(=O)[CH-]C(N)c1ccc(C)cc1: C; 1508.2
- [CH2-]C(=O)CC(N)c1ccc(C)cc1: C; 1510.3
- CC(=O)CC([NH-])c1ccc(C)cc1: N; 1593.2

**COC(=O)C(O)C(=O)OCC(C)C**

- COC(=O)[C-](O)C(=O)OCC(C)C: C; 1454.9
- COC(=O)C([O-])C(=O)OCC(C)C: O; 1506.4